Reaction enthalpies from bond strengths, calculated (gas phase, 298.15 K, bond dissociation enthalpies in kJ/mol, machine-learned potential, ±2 kJ/mol):

CC(C)CC(=O)c1ccccc1 + ammonia, N -> methylamine, CN + CCCC(=O)c1ccccc1: ΔH 52.6 kJ/mol
  broken: C-C in CC(C)CC(=O)c1ccccc1 369.7, N-H in ammonia, N 448.6
  formed: C-N in methylamine, CN 352.4, C-H in CCCC(=O)c1ccccc1 413.3